Deprotonation enthalpies (computed, isolated molecules, 298.15 K, ±0.5 kcal/mol):

O=C1C=C(CO)C(=O)O1

{"ion_formed": "O=C1C=C(C[O-])C(=O)O1", "atom": "O", "deprotonation_enthalpy_kcal_per_mol": 352.2}

C#CC1CC(C)C(=O)O1

{"ion_formed": "C#CC1C[C-](C)C(=O)O1", "atom": "C", "deprotonation_enthalpy_kcal_per_mol": 364.6}
{"ion_formed": "[C-]#CC1CC(C)C(=O)O1", "atom": "C", "deprotonation_enthalpy_kcal_per_mol": 365.7}

C#CC1CC(C)OC1=O

{"ion_formed": "C#C[C-]1CC(C)OC1=O", "atom": "C", "deprotonation_enthalpy_kcal_per_mol": 350.3}
{"ion_formed": "[C-]#CC1CC(C)OC1=O", "atom": "C", "deprotonation_enthalpy_kcal_per_mol": 369.4}

C#CC1CC(F)C(=O)O1

{"ion_formed": "[C-]#CC1CC(F)C(=O)O1", "atom": "C", "deprotonation_enthalpy_kcal_per_mol": 360.3}
{"ion_formed": "C#CC1C[C-](F)C(=O)O1", "atom": "C", "deprotonation_enthalpy_kcal_per_mol": 362.7}

C#CC1CC(N)C(=O)O1

{"ion_formed": "[C-]#CC1CC(N)C(=O)O1", "atom": "C", "deprotonation_enthalpy_kcal_per_mol": 362.6}
{"ion_formed": "C#CC1C[C-](N)C(=O)O1", "atom": "C", "deprotonation_enthalpy_kcal_per_mol": 363.9}
{"ion_formed": "C#CC1CC([NH-])C(=O)O1", "atom": "N", "deprotonation_enthalpy_kcal_per_mol": 375.1}

C#CC1CC(O)OC1=O

{"ion_formed": "C#C[C-]1CC(O)OC1=O", "atom": "C", "deprotonation_enthalpy_kcal_per_mol": 345.4}
{"ion_formed": "[C-]#CC1CC(O)OC1=O", "atom": "C", "deprotonation_enthalpy_kcal_per_mol": 360.4}

C#CC1CCC(=O)O1

{"ion_formed": "C#CC1C[CH-]C(=O)O1", "atom": "C", "deprotonation_enthalpy_kcal_per_mol": 364.5}
{"ion_formed": "[C-]#CC1CCC(=O)O1", "atom": "C", "deprotonation_enthalpy_kcal_per_mol": 365.6}

C=CC1CC(C)C(=O)O1

{"ion_formed": "C=CC1C[C-](C)C(=O)O1", "atom": "C", "deprotonation_enthalpy_kcal_per_mol": 367.6}